Computed conformers (gas phase, atoms numbered as in the SMILES, hydrogens last, from a machine-learned potential, ±0.4 kJ/mol):

**CC(C)O[C@H](c1nnsn1)[C@H]1c2nocc2C[C@@H]1Cl**

conformer	shape	ΔE (kJ/mol)
1	C1-C2-O4-C5 156°; C2-O4-C5-C6 -76°; O4-C5-C6-N7 -36°; O4-C5-C11-C12 -62°	0.00
2	C1-C2-O4-C5 69°; C2-O4-C5-C6 -94°; O4-C5-C6-N7 -41°; O4-C5-C11-C12 -62°	1.63
3	C1-C2-O4-C5 -62°; C2-O4-C5-C6 -58°; O4-C5-C6-N7 114°; O4-C5-C11-C12 -176°	2.28
4	C1-C2-O4-C5 68°; C2-O4-C5-C6 -90°; O4-C5-C6-N7 125°; O4-C5-C11-C12 180°	5.06
5	C1-C2-O4-C5 68°; C2-O4-C5-C6 -95°; O4-C5-C6-N7 -36°; O4-C5-C11-C12 -59°	5.73

**CC(C)O[C@H](c1nnsn1)[C@@H]1c2nocc2C[C@H]1Cl**

conformer	shape	ΔE (kJ/mol)
1	C1-C2-O4-C5 -85°; C2-O4-C5-C6 -75°; O4-C5-C6-N7 -3°; O4-C5-C11-C12 63°	0.00
2	C1-C2-O4-C5 -76°; C2-O4-C5-C6 -67°; O4-C5-C6-N7 -48°; O4-C5-C11-C12 173°	0.49
3	C1-C2-O4-C5 -81°; C2-O4-C5-C6 -76°; O4-C5-C6-N7 148°; O4-C5-C11-C12 -73°	1.15
4	C1-C2-O4-C5 68°; C2-O4-C5-C6 -104°; O4-C5-C6-N7 -176°; O4-C5-C11-C12 62°	2.25
5	C1-C2-O4-C5 -153°; C2-O4-C5-C6 -152°; O4-C5-C6-N7 -71°; O4-C5-C11-C12 168°	3.98

**CC(C)c1cccc(N[C@]2(F)CCO[C@H]2C(F)(F)F)n1**

conformer	shape	ΔE (kJ/mol)
1	C1-C2-C4-C5 12°; C7-C8-N9-C10 -155°; C8-N9-C10-F11 62°; O14-C15-C16-F17 -68°	0.00
2	C1-C2-C4-C5 -117°; C7-C8-N9-C10 169°; C8-N9-C10-F11 -176°; O14-C15-C16-F17 -71°	1.88
3	C1-C2-C4-C5 51°; C7-C8-N9-C10 0°; C8-N9-C10-F11 -59°; O14-C15-C16-F17 -54°	2.70
4	C1-C2-C4-C5 -120°; C7-C8-N9-C10 33°; C8-N9-C10-F11 54°; O14-C15-C16-F17 -67°	4.21
5	C1-C2-C4-C5 49°; C7-C8-N9-C10 167°; C8-N9-C10-F11 -172°; O14-C15-C16-F17 -69°	7.20

**NCCSc1cnns1**

conformer	shape	ΔE (kJ/mol)
1	H10-N1-C2-C3 -66°; N1-C2-C3-S4 64°; C2-C3-S4-C5 70°; C3-S4-C5-C6 -151°	0.00
2	H10-N1-C2-C3 60°; N1-C2-C3-S4 62°; C2-C3-S4-C5 68°; C3-S4-C5-C6 -149°	1.67
3	H10-N1-C2-C3 -172°; N1-C2-C3-S4 -64°; C2-C3-S4-C5 102°; C3-S4-C5-C6 -29°	2.31
4	H10-N1-C2-C3 -169°; N1-C2-C3-S4 -179°; C2-C3-S4-C5 71°; C3-S4-C5-C6 -157°	3.38
5	H10-N1-C2-C3 -167°; N1-C2-C3-S4 179°; C2-C3-S4-C5 -70°; C3-S4-C5-C6 152°	3.68